Computed geometry (isolated molecules, Å, at the energy minimum):

FC(F)(F)[C@H]1CCCCCN1, C7H12F3N:

Rotational constants (GHz): 2.032, 0.756, 0.655

23
FC(F)(F)[C@H]1CCCCCN1
H 1.329 1.651 -0.110
F 0.602 -2.531 2.314
H 0.652 0.456 -2.436
F -0.310 -0.845 3.297
C -0.577 1.654 -1.142
H 1.586 -0.377 1.561
C -0.129 -1.428 2.101
C -0.450 -0.912 -1.212
F -1.326 -1.826 1.671
H -0.379 2.536 -1.756
H -1.625 1.699 -0.840
C 0.260 1.740 0.127
H 0.119 2.726 0.568
C 0.716 -1.133 -0.245
H -1.401 -0.965 -0.682
N -0.167 0.755 1.120
C -0.342 0.404 -1.979
C 0.576 -0.489 1.139
H 1.627 -0.749 -0.707
H 0.886 -2.199 -0.095
H -0.148 1.163 2.043
H -0.443 -1.729 -1.934
H -1.058 0.399 -2.803

C#C[C@H](O)[C@@H](O)CC(C)=O, C7H10O3:

Rotational constants (GHz): 2.139, 0.804, 0.619

20
C#C[C@H](O)[C@@H](O)CC(C)=O
C 0.723 -1.872 -0.083
H 3.385 -0.889 -2.502
C -0.718 2.968 0.592
C 0.043 0.530 0.332
H 1.155 -1.882 0.926
H -0.173 3.061 1.532
H 0.480 0.491 1.335
C -0.414 -0.854 -0.088
C 1.769 -1.504 -1.038
H -0.832 -0.817 -1.098
H -0.052 3.308 -0.201
C -1.091 1.531 0.361
O -2.247 1.187 0.214
H -0.587 -3.246 0.094
H -2.138 -0.800 0.754
H -1.611 3.585 0.617
O -1.370 -1.379 0.818
H 0.824 0.899 -0.337
O 0.227 -3.151 -0.413
C 2.625 -1.165 -1.814

CC[C@H]1CN[C@H]([C@@H](O)O/C=C/[C@@H]2COC[C@@H]2C(C)C)C1, C16H29NO3:

Rotational constants (GHz): 0.844, 0.109, 0.105

49
CC[C@H]1CN[C@H]([C@@H](O)O/C=C/[C@@H]2COC[C@@H]2C(C)C)C1
H 4.440 -0.299 -4.741
C -3.884 1.308 0.685
H -0.064 -1.147 -2.564
H -2.574 -0.966 4.074
O -0.250 -0.210 -2.386
H -4.943 1.446 0.923
H 4.554 -3.357 -4.561
H 2.407 -0.494 -0.433
H 5.139 -1.205 -3.416
H -1.803 -0.334 5.528
C 4.575 -2.414 -5.108
H 3.716 0.295 -2.155
H 5.536 -2.346 -5.613
H 0.642 1.170 -1.240
H -3.906 -0.336 2.085
H 2.553 -3.374 -3.076
H -3.971 1.711 3.294
H -1.490 2.707 1.855
C -1.836 2.314 4.909
H 2.211 -1.283 -4.234
H 2.278 0.759 -3.060
C -2.996 1.499 2.841
C 1.895 -0.606 -1.393
C 3.003 -1.261 -3.481
H -1.055 0.916 3.491
O -0.032 -0.388 -0.078
H -1.440 3.191 4.398
C 2.764 -0.067 -2.544
H -1.146 2.055 5.712
H 1.512 -2.582 -0.920
C 4.354 -1.230 -4.177
C 2.793 -2.451 -2.552
C -1.937 -0.206 1.287
H 3.797 -2.457 -5.871
H -3.475 0.090 5.162
C 0.544 0.083 -1.288
O -3.213 2.567 0.731
C -3.218 0.436 1.739
H -3.800 0.910 -0.325
C -2.021 1.139 3.954
H 3.704 -2.615 -1.958
H -2.871 3.653 2.445
H -1.526 1.022 -0.400
C -2.493 -0.092 4.719
H -1.551 -1.032 1.873
C -2.575 2.703 2.001
C -1.222 0.203 0.241
H -2.789 2.591 5.364
N 1.662 -2.013 -1.741

CC[C@H]1CN[C@@H]([C@H](O)O/C=C/[C@H]2COC[C@@H]2C(C)C)C1, C16H29NO3:

Rotational constants (GHz): 0.890, 0.099, 0.094

49
CC[C@H]1CN[C@@H]([C@H](O)O/C=C/[C@H]2COC[C@@H]2C(C)C)C1
H -7.705 0.087 -3.122
H -3.916 -0.855 -2.610
C -2.726 0.531 -0.106
H -6.391 1.705 -1.773
H -1.300 2.174 0.063
H -1.181 0.150 -1.804
H -3.405 1.778 -1.721
H 3.288 1.324 0.924
C -4.887 0.339 -1.094
C 1.604 0.281 1.692
C -1.326 1.117 -0.212
H -4.146 2.188 -0.165
H 5.911 0.432 1.411
C -6.970 -0.269 -2.403
H 3.035 0.760 3.896
H 1.098 1.425 -0.023
O -0.840 1.011 -1.504
H 4.789 -3.133 1.251
C 3.509 1.265 3.047
C 3.049 0.635 1.738
H -5.386 1.043 -3.047
C -4.059 -0.875 -1.525
N -2.756 -0.740 -0.847
C -5.911 0.788 -2.122
C 0.775 0.750 0.761
H 5.041 -3.057 -0.495
H 3.724 0.403 -0.991
H -4.537 -1.822 -1.274
H 3.294 2.330 3.110
C -3.799 1.366 -0.788
H 6.071 -2.121 0.583
H 3.626 -1.299 2.410
H -2.962 0.400 0.954
H 5.887 -0.703 2.770
H -5.403 0.095 -0.158
O 4.920 1.086 3.093
H -6.523 -1.177 -2.809
H -7.499 -0.540 -1.488
O -0.536 0.377 0.715
C 4.080 -1.296 0.330
H -2.553 -1.521 -0.244
H 3.081 -1.695 0.131
H 5.432 0.066 -0.701
H 1.222 -0.410 2.436
C 5.049 -2.471 0.424
H 4.494 -0.977 -1.760
C 5.292 0.021 2.214
C 4.453 -0.392 -0.841
C 3.993 -0.573 1.674

C#Cc1ncc(C#N)cn1, C7H3N3:

Rotational constants (GHz): 6.068, 0.743, 0.662

13
C#Cc1ncc(C#N)cn1
C -0.110 1.357 0.518
C -1.605 -1.881 0.496
N 2.644 3.104 -0.818
C 1.179 -0.101 -0.845
H -0.311 2.320 0.969
N 0.340 -1.096 -0.589
C -2.368 -2.784 0.727
H -3.042 -3.578 0.931
N -0.959 0.374 0.784
C -0.693 -0.810 0.215
C 1.908 2.239 -0.589
C 0.999 1.173 -0.307
H 2.017 -0.316 -1.493

C=CN1CCN(C(=O)OC)CC1, C8H14N2O2:

Rotational constants (GHz): 2.595, 0.466, 0.412

26
C=CN1CCN(C(=O)OC)CC1
H 3.808 2.441 -0.908
N -1.451 -1.227 0.215
C 3.136 2.967 -0.236
C 1.302 1.686 -0.869
C -1.918 -3.239 1.531
O 1.501 2.007 -2.020
C -1.050 -1.020 -1.171
H -0.185 -1.649 -1.423
C -2.058 -2.456 0.454
H -1.879 -1.306 -1.816
H -0.891 1.271 1.191
H -0.825 -0.922 2.166
H -2.511 -4.136 1.606
H -2.731 -2.754 -0.340
H -0.298 0.577 -2.410
C -0.693 0.432 -1.409
H 3.646 3.235 0.683
N 0.322 0.838 -0.457
C -0.428 -0.820 1.157
O 2.059 2.117 0.163
C -0.041 0.630 0.933
H 2.757 3.854 -0.736
H 0.799 0.893 1.566
H -1.248 -3.010 2.345
H 0.461 -1.462 1.072
H -1.586 1.053 -1.286